# Enthalpies of isomers, calculated (gas phase, 298.15 K)

## C11H25N2OP (±1 kJ/mol)

isomer: enthalpy above the lowest of these (kJ/mol)
CN[C@]1(C)C[C@H](C)CCN[C@@]1(O)P(C)C: 1
CN[C@]1(C)C[C@@H](C)CCN[C@]1(O)P(C)C: 6
CN[C@]1(C)C[C@@H](C)CCN[C@@]1(O)P(C)C: 0
CN[C@]1(C)C[C@H](C)CCN[C@]1(O)P(C)C: 14

## C5H9NO (±1.4 kJ/mol)

CC(=O)CCC=N: 0
CCCOCC#N: 48
C=C[C@H]1CNCO1: 86

## C4H11NO3S (±1.7 kJ/mol)

C[S@](=O)CC(O)(O)CN: 0
C[S@](=O)C[C@H](O)[C@H](N)O: 15
C[S@](=O)C[C@](N)(O)CO: 13
C[S@](=O)[C@@](N)(O)CCO: 18

## C9H12O3 (±2 kJ/mol)

C#CC[C@H](C=C)OC(=O)COC: 250
C=CC[C@H]1COC(=O)[C@@H]1C(C)=O: 6
C#CC[C@H]1COC(=O)[C@@H]1COC: 169
CC(=O)O[C@H]1C[C@H]1/C=C/[C@H]1CO1: 213
C=C(C)[C@H]1C(=O)OC[C@@H]1C(C)=O: 0
O=C[C@H]1COC(=O)[C@@H]1C1CCC1: 61
C=C[C@H]1C(=O)OC[C@@H]1CC(C)=O: 7
C=C(C)[C@H]1C(=O)OC[C@@H]1[C@@H]1CO1: 120
COC(=O)[C@H]1C[C@@H]1/C=C/[C@H]1CO1: 205
CC#C[C@H]1COC(=O)[C@@H]1CCO: 112
CC(=O)C[C@H]1C[C@H]1/C=C/C(=O)O: 44
C=C[C@H](CO)OC(=O)CC#CC: 189

## C12H8N4O2S (±3 kJ/mol)

O=S(=O)(c1ccncn1)c1nncc2ccccc12: 0
O=C(C/N=C/c1cccc2sncc12)c1cnno1: 56

## C6H8F2 (±0.8 kJ/mol)

C=CC/C=C\C(F)F: 9
C=CC/C=C/C(F)F: 0

## C11H12N2O3 (±1.1 kJ/mol)

C=C[C@H](N/C=C\Oc1ccccc1)[N+](=O)[O-]: 0
C=C[C@H](N/C=C/Oc1ccccc1)[N+](=O)[O-]: 5

## C4H7BO4 (±0.8 kJ/mol)

O=CC/C(O)=C/B(O)O: 0
O=CC/C(O)=C\B(O)O: 15